## Geometry (computed, isolated molecules, Å, at the energy minimum)

### O=C(O)[C@H](S)Cc1ccc(C(F)(F)F)cc1, C10H9F3O2S

Rotational constants (GHz): 1.178, 0.194, 0.186

25
C10H9F3O2S
O -0.4583 2.1176 -2.2998
C -1.3745 1.7960 -1.5881
O -2.4454 1.1155 -2.0225
C -1.4633 2.1244 -0.1165
S -2.0951 3.8223 0.0388
C -0.1162 1.9307 0.5781
C 0.3205 0.4900 0.5486
C -0.1794 -0.4126 1.4900
C 0.1836 -1.7500 1.4546
C 1.0572 -2.1985 0.4677
C 1.4703 -3.6394 0.4671
F 0.4257 -4.4538 0.6651
F 2.3500 -3.9013 1.4456
F 2.0456 -4.0018 -0.6826
C 1.5649 -1.3148 -0.4746
C 1.1928 0.0247 -0.4330
H -2.3258 0.9865 -2.9722
H -2.2298 1.4993 0.3394
H -1.0815 4.3896 -0.6273
H 0.6215 2.5600 0.0809
H -0.2165 2.2763 1.6063
H -0.8547 -0.0622 2.2601
H -0.2072 -2.4431 2.1858
H 2.2407 -1.6691 -1.2382
H 1.5749 0.7137 -1.1735

### O=C(O)[C@H](S)Cc1cccs1, C7H8O2S2

Rotational constants (GHz): 1.567, 0.528, 0.455

19
C7H8O2S2
O -0.9617 -0.7636 2.3837
C 0.1638 -0.4988 2.0487
O 1.2132 -1.3017 2.2788
C 0.5592 0.7790 1.3478
S 0.7368 2.0680 2.6191
C -0.4516 1.1588 0.2655
C -0.4250 0.2130 -0.8960
C 0.2759 0.3592 -2.0628
C 0.1245 -0.7421 -2.9485
C -0.6921 -1.7082 -2.4352
S -1.2742 -1.2850 -0.8826
H 0.8730 -2.0678 2.7592
H 1.5545 0.6631 0.9229
H -0.5285 1.9883 3.0505
H -0.2079 2.1596 -0.0887
H -1.4423 1.1971 0.7189
H 0.8725 1.2337 -2.2787
H 0.5940 -0.8111 -3.9171
H -0.9839 -2.6415 -2.8858

### O=C(O)[C@H]([SiH3])CF, C3H7FO2Si

Rotational constants (GHz): 2.148, 1.907, 1.239

14
C3H7FO2Si
O 1.4052 0.6441 -1.4774
C 0.8765 0.9344 -0.4359
O 1.3377 1.9108 0.3704
C -0.3198 0.2434 0.1481
Si 0.2496 -1.2672 1.1434
C -1.2838 -0.1718 -0.9381
F -1.8653 0.9548 -1.5035
H 2.1199 2.2736 -0.0643
H -0.8152 0.9167 0.8490
H -0.9031 -1.7655 1.9151
H 0.7129 -2.3114 0.2129
H 1.3398 -0.8693 2.0482
H -0.7631 -0.7075 -1.7294
H -2.0913 -0.7851 -0.5385